Computed reaction enthalpies from bond strengths (gas phase, 298.15 K, bond dissociation enthalpies in kcal/mol, from a machine-learned potential, ±0.5 kcal/mol):

CC(=O)OC(=S)CCO + OO -> CC(=O)OC(=S)CO + OCO; broken C-C in CC(=O)OC(=S)CCO 72.8, O-O in OO 50.1; formed C-O in CC(=O)OC(=S)CO 79.4, C-O in OCO 98.7; ΔH 122.9 - 178.1 = -55.2 kcal/mol